Reaction energies, calculated (isolated molecules, 298.15 K, machine-learned potential, ±3 kJ/mol):

reaction: ΔH (kJ/mol); ΔG (kJ/mol)
- CCOC1CCC2CSCCCC21 + OO (hydrogen peroxide) -> CCOC1CCC2CS(=O)CCCC21 + O (water): -216.5; -208.1
- CCOC1CCC2CSCCCC21 + ClCl (chlorine) -> CCOC1CCC2CSC(Cl)CCC21 + Cl (hydrogen chloride): -117.3; -109.6
- CCOC1CCC2CSCCCC21 + ClCl (chlorine) -> CCOC1CCC2C(Cl)SCCCC12 + Cl (hydrogen chloride): -124.3; -119.1
- CCOC1CCC2CSCCCC21 + C (methane) -> CC (ethane) + COC1CCC2CSCCCC21: 25.9; 24.9